Calculated geometry (isolated molecules, Å, at the energy minimum):

**CNc1c([C@@H](CO)CCCc2cnoc2)ccc(C(C)=O)c1O, C17H22N2O4**

45
CNc1c([C@@H](CO)CCCc2cnoc2)ccc(C(C)=O)c1O
H 2.7748 0.7846 1.7171
C 3.0069 1.6115 -0.9211
C -2.9551 -2.5102 -1.7960
C -2.3281 -0.6479 -0.2723
C 2.7501 2.5706 -2.0360
C 0.0376 -1.9198 0.4178
C 3.2792 3.7980 -2.2557
H 0.3414 0.9559 2.2082
C 0.7687 0.0188 1.8518
H 0.1911 -1.5910 4.5828
H 0.9759 0.9223 -0.7425
H 4.0067 4.3875 -1.7260
H 1.2028 1.6021 -3.3707
H -3.4319 -4.1427 -3.0568
C -0.2555 -0.6658 0.9758
C -2.3425 1.1643 2.5410
H -2.5530 2.1759 2.8816
C 1.7558 1.3275 -0.0932
H 1.5580 -1.7789 2.7447
O -3.4518 0.0243 -0.5746
C 1.1395 -0.8188 3.0633
H -3.2617 0.5728 2.5924
N -1.7963 1.2301 1.1789
H 3.3862 0.6704 -1.3278
C -2.0233 -1.8943 -0.8439
C 2.0279 0.3537 1.0438
H 1.3624 2.2629 0.3103
C -1.4524 -0.0345 0.6459
H -0.5731 -3.4873 -0.8880
H -3.9361 -0.5311 -1.2259
H 3.7935 2.0114 -0.2784
H 0.9648 -2.4140 0.6744
H 2.4617 -0.5672 0.6411
H -1.6888 -3.8146 -2.9334
H -1.6142 0.7124 3.2090
H -2.5230 -4.6017 -1.5987
H -2.4966 1.6407 0.5758
O -0.0276 -1.0167 3.8478
N 1.8545 3.4696 -3.9237
C -0.8253 -2.5240 -0.4694
O 2.7700 4.3554 -3.3671
H 1.9053 -0.2900 3.6384
O -4.0004 -1.9459 -2.1220
C -2.6293 -3.8557 -2.3854
C 1.8516 2.4294 -3.1331

Rotational constants (GHz): 0.284, 0.154, 0.122

**CSCC(=O)C[C@@H](O)[S@@](C)=O, C6H12O3S2**

23
CSCC(=O)C[C@@H](O)[S@@](C)=O
H -1.8072 0.4126 0.1592
H -1.6186 1.6843 -1.0365
C -1.3117 -1.0294 -2.1047
H 2.6711 0.7946 2.7539
O -0.5978 2.6475 1.1994
H 2.8092 1.2518 1.0328
H 0.6709 -2.3516 -0.3274
C -0.0134 -3.0688 -0.7734
C -0.4203 -0.0291 -1.4175
H -0.1146 -3.9277 -0.1141
S 0.6671 0.3969 1.5862
H -0.8541 2.2101 2.0366
C 2.1818 1.2934 1.9218
H 1.9271 2.3179 2.1835
H -2.2777 -0.5950 -2.3590
H 0.7642 2.0426 -0.1916
H 0.3672 -3.3967 -1.7380
C -0.0486 1.6444 0.4115
H -0.8216 -1.4128 -2.9975
O 0.7809 -0.0322 -1.6015
C -1.0717 0.9366 -0.4553
S -1.6675 -2.3769 -0.9490
O -0.2145 0.5873 2.7806

Rotational constants (GHz): 1.339, 0.496, 0.461